Proton affinities, calculated (gas phase, 298.15 K, from a machine-learned potential, ±2 kJ/mol)

CC(C)(C)CCCC(N)=O:

ion formed	atom	proton affinity (kJ/mol)
CC(C)(C)CCCC(N)=[OH+]	O	889

CC(C)(C)CCCC=O:

ion formed	atom	proton affinity (kJ/mol)
CC(C)(C)CCCC=[OH+]	O	795

CC(C)(C)CCCCC#N:

ion formed	atom	proton affinity (kJ/mol)
CC(C)(C)CCCCC#[NH+]	N	805